Reaction enthalpies from bond strengths (computed, gas phase, 298.15 K, bond dissociation enthalpies in kJ/mol, ±2 kJ/mol)

CSC(C)(C)CC(=O)O + hydrogen peroxide (OO) -> O=C(O)O + CSC(C)(C)CO: ΔH -274.4 kJ/mol
  broken: C-C in CSC(C)(C)CC(=O)O 379.9, O-O in hydrogen peroxide (OO) 209.5
  formed: C-O in O=C(O)O 465.2, C-O in CSC(C)(C)CO 398.6